Isomers, computed (isolated molecules, 298.15 K):

**C17H19N3O2S (±0.04 eV)**

isomer: relative enthalpy (eV)
COC(=O)c1ccc(CS[C@H]2CNCc3nccnc32)c(C)c1: 0.813
COC(=O)c1ccnc([C@H](C)C2(SCc3ccccn3)CC2)n1: 1.564
c1cnc2cc(CO[C@H]3S[C@@H]4OCN[C@H]5CCC[C@]435)cnc2c1: 1.901
O=S(=O)(N[C@H]1CCCc2ccccc21)c1nccc2c1NCC2: 0.800
O=C(O)c1cnc2c(NC[C@]34CCN[C@H]3SCC4)cccc2c1: 0.000

**C8H17N3 (±0.009 eV)**

C1C[C@H]2CNNCC[C@H]2CN1: 0.107
C1C[C@H]2CNNCC[C@@H]2CN1: 0.000

**C12H14 (±0.01 eV)**

C#CC/C=C/C=C/C=C\CC=C: 0.053
C#CC/C=C/C=C\C=C\CC=C: 0.074
C#CC/C=C/C=C\C=C/CC=C: 0.116
C#CC/C=C/C=C/C=C/CC=C: 0.000

**C9H10OS (±0.02 eV)**

C=Cc1cccc(OCS)c1: 1.174
CSC(=O)Cc1ccccc1: 0.000
C=CS[C@H](C=C)c1ccco1: 2.260

**C7H9NO5 (±0.01 eV)**

COC(=O)/C=N\OC(=O)C[C@H]1CO1: 0.111
COC(=O)/C=N/OC(=O)C[C@H]1CO1: 0.000

**C11H11FN2O2 (±0.011 eV)**

NC[C@H]1C(=O)NC(=O)[C@@H]1c1ccc(F)cc1: 0.000
NC[C@H]1C(=O)NC(=O)[C@H]1c1ccc(F)cc1: 0.091

**C11H20Si (±0.01 eV)**

C#C[C@H]1CCCC[C@H]1[Si](C)(C)C: 0.084
C#C[C@H]1CCCC[C@@H]1[Si](C)(C)C: 0.000

**C8H10O3 (±0.009 eV)**

C=CO[C@H](/C=C\C=O)C(C)=O: 0.136
C=CO[C@H](/C=C/C=O)C(C)=O: 0.000